Calculated bond lengths and angles (gas phase, atoms numbered as in the SMILES, hydrogens last)

**NC(=O)[C@@H]1C(=O)NC(=O)[C@H]1C(N)=O**

| bond | length (Å) |
| --- | --- |
| N1-C2 | 1.351 |
| C2=O3 | 1.214 |
| C2-C4 | 1.532 |
| C4-C5 | 1.518 |
| C5=O6 | 1.206 |
| C5-N7 | 1.382 |
| N7-C8 | 1.382 |
| C8=O9 | 1.206 |
| C8-C10 | 1.518 |
| C10-C11 | 1.532 |
| C11-N12 | 1.351 |
| C11=O13 | 1.214 |
| C10-C4 | 1.516 |

| angle | value (degrees) |
| --- | --- |
| N1-C2-O3 | 124.4 |
| N1-C2-C4 | 114.1 |
| O3-C2-C4 | 121.5 |
| C2-C4-C5 | 112.0 |
| C2-C4-C10 | 113.0 |
| C5-C4-C10 | 105.4 |
| C4-C5-O6 | 127.5 |
| C4-C5-N7 | 107.4 |
| O6-C5-N7 | 125.0 |
| C5-N7-C8 | 114.4 |
| N7-C8-O9 | 125.0 |
| N7-C8-C10 | 107.4 |
| O9-C8-C10 | 127.6 |
| C8-C10-C11 | 112.1 |

**O=C(O[C@@H]1C[C@@H]2OCCC[C@H]2N1)[C@@H]1Cc2nncnc2S1**

| bond | length (Å) |
| --- | --- |
| O1=C2 | 1.204 |
| C2-O3 | 1.333 |
| O3-C4 | 1.477 |
| C4-C5 | 1.540 |
| C5-C6 | 1.521 |
| C6-O7 | 1.405 |
| O7-C8 | 1.427 |
| C8-C9 | 1.527 |
| C9-C10 | 1.535 |
| C10-C11 | 1.510 |
| C11-N12 | 1.456 |
| C2-C13 | 1.514 |
| C13-C14 | 1.530 |
| C14-C15 | 1.495 |
| C15:N16 | 1.311 |
| N16:N17 | 1.350 |
| N17:C18 | 1.321 |
| C18:N19 | 1.350 |
| N19:C20 | 1.311 |
| C20-S21 | 1.743 |
| N12-C4 | 1.430 |
| S21-C13 | 1.842 |
| C11-C6 | 1.519 |
| C20:C15 | 1.411 |

| angle | value (degrees) |
| --- | --- |
| O1-C2-O3 | 125.0 |
| O1-C2-C13 | 124.5 |
| O3-C2-C13 | 110.6 |
| C2-O3-C4 | 115.5 |
| O3-C4-C5 | 109.7 |
| O3-C4-N12 | 108.2 |
| C5-C4-N12 | 105.6 |
| C4-C5-C6 | 102.8 |
| C5-C6-O7 | 115.3 |
| C5-C6-C11 | 102.9 |
| O7-C6-C11 | 111.8 |
| C6-O7-C8 | 108.3 |
| O7-C8-C9 | 113.0 |
| C8-C9-C10 | 112.2 |

**O=C(O[C@@H]1C[C@H]2OCCC[C@@H]2N1)[C@@H]1Cc2nncnc2S1**

| bond | length (Å) |
| --- | --- |
| O1=C2 | 1.204 |
| C2-O3 | 1.333 |
| O3-C4 | 1.463 |
| C4-C5 | 1.526 |
| C5-C6 | 1.514 |
| C6-O7 | 1.402 |
| O7-C8 | 1.431 |
| C8-C9 | 1.526 |
| C9-C10 | 1.534 |
| C10-C11 | 1.513 |
| C11-N12 | 1.460 |
| C2-C13 | 1.517 |
| C13-C14 | 1.544 |
| C14-C15 | 1.495 |
| C15:N16 | 1.308 |
| N16:N17 | 1.355 |
| N17:C18 | 1.319 |
| C18:N19 | 1.353 |
| N19:C20 | 1.309 |
| C20-S21 | 1.744 |
| N12-C4 | 1.441 |
| S21-C13 | 1.828 |
| C11-C6 | 1.520 |
| C20:C15 | 1.414 |

| angle | value (degrees) |
| --- | --- |
| O1-C2-O3 | 125.3 |
| O1-C2-C13 | 123.0 |
| O3-C2-C13 | 111.4 |
| C2-O3-C4 | 114.8 |
| O3-C4-C5 | 105.4 |
| O3-C4-N12 | 108.5 |
| C5-C4-N12 | 106.7 |
| C4-C5-C6 | 100.3 |
| C5-C6-O7 | 116.4 |
| C5-C6-C11 | 101.9 |
| O7-C6-C11 | 111.6 |
| C6-O7-C8 | 108.1 |
| O7-C8-C9 | 112.6 |
| C8-C9-C10 | 112.0 |

**C#CC/C=C/C=C/OC**

| bond | length (Å) |
| --- | --- |
| C1#C2 | 1.205 |
| C2-C3 | 1.460 |
| C3-C4 | 1.505 |
| C4=C5 | 1.337 |
| C5-C6 | 1.451 |
| C6=C7 | 1.342 |
| C7-O8 | 1.350 |
| O8-C9 | 1.415 |

| angle | value (degrees) |
| --- | --- |
| C1-C2-C3 | 179.4 |
| C2-C3-C4 | 114.4 |
| C3-C4-C5 | 125.4 |
| C4-C5-C6 | 123.8 |
| C5-C6-C7 | 120.9 |
| C6-C7-O8 | 127.8 |
| C7-O8-C9 | 115.8 |

**C#CC/C=C/C=C\OC**

| bond | length (Å) |
| --- | --- |
| C1#C2 | 1.205 |
| C2-C3 | 1.460 |
| C3-C4 | 1.504 |
| C4=C5 | 1.338 |
| C5-C6 | 1.449 |
| C6=C7 | 1.340 |
| C7-O8 | 1.357 |
| O8-C9 | 1.417 |

| angle | value (degrees) |
| --- | --- |
| C1-C2-C3 | 179.5 |
| C2-C3-C4 | 114.5 |
| C3-C4-C5 | 125.5 |
| C4-C5-C6 | 123.1 |
| C5-C6-C7 | 124.1 |
| C6-C7-O8 | 122.1 |
| C7-O8-C9 | 114.0 |

**C#CC/C=C\C=C/OC**

| bond | length (Å) |
| --- | --- |
| C1#C2 | 1.205 |
| C2-C3 | 1.464 |
| C3-C4 | 1.504 |
| C4=C5 | 1.342 |
| C5-C6 | 1.450 |
| C6=C7 | 1.341 |
| C7-O8 | 1.355 |
| O8-C9 | 1.417 |

| angle | value (degrees) |
| --- | --- |
| C1-C2-C3 | 178.8 |
| C2-C3-C4 | 111.8 |
| C3-C4-C5 | 126.0 |
| C4-C5-C6 | 126.5 |
| C5-C6-C7 | 123.3 |
| C6-C7-O8 | 122.2 |
| C7-O8-C9 | 114.1 |